Calculated enthalpies of isomers of C16H25FN4OS (isolated molecules, 298.15 K, ±0.3 kcal/mol)

isomer,ΔH relative to the lowest isomer listed (kcal/mol)
C[C@H]1CCCN[C@H]2[C@@H]1[C@@H](CN)[C@H](CC(=O)c1cncs1)N[C@H]2F,0.0
C[C@H]1CCCN[C@H]2[C@H]1[C@@H](CN)[C@@H](CC(=O)c1cncs1)N[C@@H]2F,2.4
C[C@H]1CCCN[C@H]2[C@H]1[C@@H](CN)[C@@H](CC(=O)c1cncs1)N[C@H]2F,2.6
C[C@H]1CCCN[C@H]2[C@@H]1[C@@H](CN)[C@H](CC(=O)c1cncs1)N[C@@H]2F,4.6